Computed geometry and vibrations of C1CC[C@@H]2S[C@@H](CC3CC[C@@H]4CC[C@H]4CC3)CC[C@H]2C1, C19H32S (isolated molecules, Å, at the energy minimum)

52
C1CC[C@@H]2S[C@@H](CC3CC[C@@H]4CC[C@H]4CC3)CC[C@H]2C1 C19H32S
H -4.218 -3.103 3.029
H 4.041 4.953 -1.432
C -1.946 -1.276 1.399
H 0.835 -0.002 -2.957
H 0.746 3.420 -1.230
H 2.593 5.043 -0.408
C -2.122 -2.781 1.202
H -2.878 0.375 2.422
H -3.091 -2.930 0.708
C 0.711 -0.923 -0.608
H 1.998 2.822 0.716
H -0.064 -3.247 0.813
C -3.061 -1.403 3.647
C 2.846 3.033 -1.218
C 2.058 4.582 -2.481
H -1.178 -3.359 3.041
C 1.144 0.521 -0.873
C -1.031 -3.372 0.315
H 3.578 2.551 -1.874
H 2.453 0.512 -2.573
C 3.036 4.565 -1.283
C -0.984 -2.763 -1.082
C 1.064 2.127 -2.921
H 1.364 5.414 -2.570
H -3.220 -3.408 4.440
C 2.756 2.316 0.108
H 2.231 0.437 0.981
H 3.234 0.287 -0.446
C 2.386 0.838 -0.024
C -3.237 -2.907 3.471
H -0.975 -1.097 1.874
H -0.828 -0.895 -2.111
H 1.417 -1.602 -1.103
H -4.002 -0.823 1.798
H -0.012 2.205 -3.091
H 0.784 -1.132 0.461
C -3.036 -0.697 2.296
H 3.700 2.399 0.654
H 1.546 2.251 -3.894
H -2.121 -1.209 4.173
H 2.593 4.458 -3.424
C 1.400 0.733 -2.379
H 0.322 1.168 -0.547
H -3.861 -0.994 4.265
H -2.305 -4.549 2.414
C 1.519 3.225 -1.979
C -0.700 -1.262 -1.090
H -0.210 -3.263 -1.671
S -1.989 -0.368 -0.170
C -2.156 -3.477 2.562
H -1.193 -4.449 0.229
H -1.939 -2.942 -1.581

Frequencies (harmonic, cm-1): 15, 35, 40, 82, 88, 118, 151, 163, 199, 211, 230, 272, 274, 297, 303, 323, 330, 339, 357, 368, 400, 416, 446, 460, 467, 471, 486, 527, 547, 615, 622, 669, 745, 757, 785, 812, 826, 848, 852, 864, 872, 874, 894, 900, 923, 932, 944, 946, 957, 973, 982, 997, 1026, 1032, 1052, 1052, 1066, 1068, 1073, 1082, 1087, 1110, 1114, 1118, 1130, 1143, 1148, 1161, 1168, 1172, 1199, 1209, 1216, 1229, 1234, 1239, 1252, 1254, 1262, 1268, 1273, 1283, 1294, 1297, 1299, 1301, 1309, 1325, 1329, 1336, 1343, 1353, 1369, 1370, 1376, 1378, 1383, 1386, 1391, 1392, 1398, 1400, 1400, 1401, 1421, 1479, 1483, 1486, 1486, 1490, 1491, 1492, 1494, 1497, 1498, 1507, 1508, 1509, 2992, 2996, 3002, 3003, 3006, 3010, 3012, 3018, 3018, 3019, 3022, 3023, 3023, 3027, 3027, 3030, 3048, 3049, 3052, 3054, 3057, 3059, 3059, 3065, 3070, 3072, 3075, 3076, 3077, 3083, 3110, 3122
Zero-point energy: 1260.5 kJ/mol
Entropy at 298.15 K (vibrations below 60 cm^-1 counted as 60): 577.4 J/(mol K)
Rotational constants (GHz): 0.676, 0.137, 0.130